## Deprotonation enthalpies of CCC(C)(CB(O)O)C1CCC(NC(=O)CSC)N1 (computed, gas phase, 298.15 K, from a machine-learned potential, ±3 kJ/mol)

ion formed: atom, deprotonation enthalpy (kJ/mol)
- CCC(C)(CB(O)O)C1CCC([N-]C(=O)CSC)N1: N, 1439.0
- CCC(C)(CB([O-])O)C1CCC(NC(=O)CSC)N1: O, 1459.0
- CCC(C)(CB(O)O)C1CCC(NC(=O)[CH-]SC)N1: C, 1497.2